Electron affinities of radicals (calculated, gas phase, 298.15 K, from a machine-learned potential, ±0.6 kcal/mol)

radical,anion,electron affinity (kcal/mol)
CCN=CCC[NH],CCN=CCC[NH-],19.8
COCC(N)C[NH],COCC(N)C[NH-],22.7
COCC([NH])CN,COCC([NH-])CN,26.7
[CH2]C(=O)NCC(Br)CCN(C)C,[CH2-]C(=O)NCC(Br)CCN(C)C,43.1
CC(C)(C)[C]1CC(S(C)(=O)=O)CCC1=O,CC(C)(C)[C-]1CC(S(C)(=O)=O)CCC1=O,49.0
CC(C)(C)C1CC(S(C)(=O)=O)C[CH]C1=O,CC(C)(C)C1CC(S(C)(=O)=O)C[CH-]C1=O,49.5
CC(C)(C)C1C[C](S(C)(=O)=O)CCC1=O,CC(C)(C)C1C[C-](S(C)(=O)=O)CCC1=O,50.5
CC(=O)OC(C[CH]C(=O)O)Oc1ccccc1,CC(=O)OC(C[CH-]C(=O)O)Oc1ccccc1,51.2
[CH2]C(=O)OC(CCC(=O)O)Oc1ccccc1,[CH2-]C(=O)OC(CCC(=O)O)Oc1ccccc1,55.3
[CH2]S(=O)(=O)C1CCC(=O)C(C(C)(C)C)C1,[CH2-]S(=O)(=O)C1CCC(=O)C(C(C)(C)C)C1,60.3
CCc1ccc(C([NH])=O)nc1,CCc1ccc(C([NH-])=O)nc1,66.7
CC(=O)[N]CC(Br)CCN(C)C,CC(=O)[N-]CC(Br)CCN(C)C,70.0
CC(=O)OC(CCC([O])=O)Oc1ccccc1,CC(=O)OC(CCC(=O)[O-])Oc1ccccc1,86.6